# Bonds broken and formed, computed (isolated molecules, 298.15 K, bond dissociation enthalpies in kJ/mol, ±2 kJ/mol)

COC(=O)CNc1cccc(S)c1 + chlorine (ClCl) -> hydrogen chloride (Cl) + O=C(CNc1cccc(S)c1)OCCl: ΔH -115.2 kJ/mol
  broken: H-C in COC(=O)CNc1cccc(S)c1 418.0, Cl-Cl in chlorine (ClCl) 242.0
  formed: H-Cl in hydrogen chloride (Cl) 431.1, C-Cl in O=C(CNc1cccc(S)c1)OCCl 344.1

COC(=O)CNc1ccccc1 + chloromethane (CCl) -> CNc1ccccc1 + COC(=O)CCl: ΔH 20.3 kJ/mol
  broken: N-C in COC(=O)CNc1ccccc1 290.5, C-Cl in chloromethane (CCl) 349.7
  formed: N-C in CNc1ccccc1 301.0, C-Cl in COC(=O)CCl 318.9